Enthalpies of isomers, computed (gas phase, 298.15 K)

**C12H16OS (±0.03 eV)**

isomer: ΔH relative to the lowest isomer listed (eV)
CCOc1ccccc1C[C@@H]1CCS1: 1.164
CSc1cccc(C(C)(C)C)c1C=O: 0.741
CC(C)(C)c1c(S)ccc2c1OCC2: 0.755
S[C@H]1CC[C@@H](Oc2ccccc2)CC1: 0.363
C#Cc1cc(OC)sc1[C@@H](C)CCC: 2.600
C[S@@](=O)[C@H]1CC[C@@H](c2ccccc2)C1: 0.878
CC(C)CSC(=O)Cc1ccccc1: 0.000
CS[C@@H]1CO[C@@H](Cc2ccccc2)C1: 0.690

**C8H11Cl (±0.008 eV)**

C#CC[C@@H]1CC[C@H](Cl)C1: 0.026
C#CC[C@@H]1CC[C@@H](Cl)C1: 0.000

**C15H16N2O4S (±0.04 eV)**

CCOc1ccc(C(=O)c2cc(C)ccc2S(N)(=O)=O)cn1: 1.138
CCc1cc(C(=O)OCc2cccc(S(C)(=O)=O)c2)cnn1: 2.183
COC(=O)/C(=C/c1nncs1)c1cc(CCO)ccc1OC: 2.544
Cc1cccc(N)c1C(=O)OCS(=O)(=O)Nc1ccccc1: 0.802
Nc1ccc2ccc(S(=O)(=O)[C@@H]3CCC[C@H]3C(=O)O)cc2n1: 0.000

**C5H7ClO3 (±0.008 eV)**

O=C(O)[C@@H](O)/C=C\CCl: 0.089
O=C(O)[C@@H](O)/C=C/CCl: 0.000

**C13H13NO (±0.011 eV)**

CC#C/C=N/C(=O)Cc1ccc(C)cc1: 0.057
CC#C/C=N\C(=O)Cc1ccc(C)cc1: 0.000

**C10H11FO2 (±0.01 eV)**

O[C@@H](/C=C/CF)Oc1ccccc1: 0.000
O[C@@H](/C=C\CF)Oc1ccccc1: 0.087

**C15H27N3O2 (±0.013 eV)**

C[C@@H]1CCC[C@@H]2[C@@H](CN)[C@H](O)[C@@H](C)CN(C#CN)[C@H]2O1: 0.391
C[C@@H]1CCC[C@@H]2[C@H](CN)[C@H](O)[C@@H](C)CN(C#CN)[C@@H]2O1: 0.216
C[C@@H]1CCC[C@@H]2[C@@H](CN)[C@H](O)[C@H](C)CN(C#CN)[C@@H]2O1: 0.180
C[C@@H]1CCC[C@@H]2[C@H](CN)[C@H](O)[C@@H](C)CN(C#CN)[C@H]2O1: 0.000

**C6H12OS (±0.008 eV)**

O[C@H]1CC[C@H](S)CC1: 0.000
O[C@H]1CC[C@@H](S)CC1: 0.007